## Geometry and vibrations of C=C(C)CC(=O)OC(=O)C[C@H]1CO1, C9H12O4 (computed, gas phase, Å, at the energy minimum)

Harmonic vibrations (cm^-1): 21, 45, 60, 78, 86, 106, 143, 181, 191, 244, 272, 353, 361, 380, 436, 460, 492, 550, 561, 684, 718, 769, 799, 816, 863, 884, 922, 934, 947, 958, 975, 1011, 1051, 1072, 1094, 1110, 1134, 1166, 1175, 1192, 1224, 1279, 1290, 1317, 1324, 1381, 1417, 1444, 1448, 1463, 1470, 1491, 1506, 1533, 1713, 1822, 1848, 3032, 3048, 3089, 3099, 3109, 3119, 3132, 3137, 3144, 3154, 3218, 3234
Zero-point energy: 525 kJ/mol
Entropy at 298.15 K (vibrations below 60 cm^-1 counted as 60): 492.1 J/(mol K)
Rotational constants (GHz): 1.222, 0.555, 0.428

25
C=C(C)CC(=O)OC(=O)C[C@H]1CO1 C9H12O4
O -0.9993 1.0683 -0.4343
H 1.6119 1.7505 2.2376
C -0.3990 0.1295 -0.8699
O 0.6555 0.2579 -1.7421
H 0.8460 2.3943 0.0126
C -3.2122 -1.2601 -0.3770
C 1.7439 2.0809 -0.5146
H 3.1419 0.7457 2.4267
C 2.3354 1.0816 1.7894
C 1.3499 1.4581 -1.8310
H -3.2677 -0.2103 -0.6648
C 2.5236 1.1175 0.3409
H -0.7735 -1.8094 -1.5935
H 3.4763 0.7887 -0.0588
C -1.7477 -2.0389 1.4779
H -3.3627 -1.8563 -1.2793
H 2.3519 2.9523 -0.7475
C -1.8813 -1.5656 0.2389
O 1.6859 1.8473 -2.9055
H 0.2284 -1.7289 -0.1551
O 1.7711 0.0668 0.9531
C -0.6726 -1.3271 -0.6181
H -0.7723 -2.2473 1.8959
H -2.6111 -2.2222 2.1022
H -4.0226 -1.4734 0.3162